Distorted molecules: calculated positions (Å), displacements from the relaxed shape (Å), forces (eV/Å, ±0.009) and work on the way back, half of force times distance (eV); atoms in the order of the SMILES, hydrogens last

CC(=O)O/C=C/C=C\Oc1ccccc1

atom x y z dx dy dz Fx Fy Fz work
C1 1.996 5.642 -0.063 0.078 0.017 0.096 -2.145 3.909 -3.901 0.238
C2 2.649 4.461 -0.041 0.071 0.179 0.111 5.069 -9.747 -0.770 0.735
O3 3.867 4.129 -0.092 0.110 0.055 -0.022 -4.816 2.013 0.515 0.215
O4 1.634 3.198 -0.201 -0.008 -0.101 0.062 4.101 6.383 1.113 0.304
C5 2.239 1.975 -0.254 0.141 -0.023 0.033 -6.474 0.810 -0.953 0.481
C6 1.098 1.218 -0.465 -0.118 0.217 -0.100 15.049 -6.106 0.849 1.593
C7 1.786 -0.194 -0.372 0.156 0.192 0.013 -5.213 -7.252 -1.333 1.111
C8 0.717 -1.450 -0.508 -0.066 -0.033 -0.032 15.723 2.471 0.611 0.569
O9 -0.434 -1.155 -0.542 0.124 0.055 0.105 -10.958 1.864 -1.835 0.724
C10 -1.321 -2.150 -0.290 0.093 0.003 -0.157 -3.729 -3.867 5.620 0.620
C11 -2.805 -2.285 -0.722 -0.146 -0.030 0.023 5.966 3.438 -2.011 0.510
C12 -3.713 -3.149 -0.278 -0.125 0.010 -0.024 3.818 -3.264 4.708 0.311
C13 -3.294 -4.079 0.859 -0.014 -0.116 0.018 2.512 4.344 -2.213 0.289
C14 -2.002 -3.888 1.456 0.033 -0.038 0.013 -3.372 4.779 -8.806 0.204
C15 -1.029 -2.955 0.949 0.065 -0.015 -0.017 -2.434 0.036 -3.041 0.054
H16 1.161 5.814 0.501 0.052 0.168 -0.068 -1.949 -0.331 1.990 0.146
H17 1.487 5.680 -1.134 0.003 -0.124 0.007 1.276 0.118 1.737 -0.001
H18 2.648 6.466 0.065 -0.006 0.078 0.000 0.736 0.733 -0.139 -0.026
H19 3.245 1.625 -0.214 0.075 -0.259 0.019 0.528 0.685 0.103 0.068
H20 0.167 1.250 -0.424 0.008 0.025 -0.011 -7.794 1.076 0.216 0.019
H21 2.832 -0.798 -0.396 0.147 -0.181 -0.065 -2.114 2.736 -0.003 0.403
H22 1.140 -2.488 -0.646 0.036 -0.038 -0.167 -0.851 1.119 0.322 0.063
H23 -2.844 -1.625 -1.599 0.031 0.001 -0.002 -1.212 -0.293 0.263 0.019
H24 -4.610 -3.296 -0.703 -0.055 -0.058 0.028 -3.008 -0.198 -1.430 -0.068
H25 -3.982 -4.757 1.194 0.024 -0.090 -0.026 -1.454 -1.614 0.985 -0.042
H26 -1.742 -4.298 2.243 0.049 0.164 -0.056 2.121 -4.417 7.277 0.514
H27 -0.078 -3.020 1.424 0.060 -0.188 -0.032 0.625 0.574 0.127 0.037

Sum of the work: 9.092 eV. Energy above the relaxed shape: 9.691 eV

C=CCN[C@H](C(=O)O)C(F)F

atom x y z dx dy dz Fx Fy Fz work
C1 -1.159 2.348 -0.324 0.017 0.092 -0.088 -2.652 -5.011 1.670 0.327
C2 -2.007 1.297 0.002 -0.062 0.089 -0.044 8.340 -0.139 2.029 0.309
C3 -1.520 -0.012 0.790 -0.030 0.067 0.112 3.724 -1.688 -12.284 0.800
N4 -0.070 -0.443 0.944 -0.017 -0.184 0.085 1.911 4.235 1.050 0.361
C5 0.831 -0.642 -0.394 0.163 -0.157 -0.011 -3.359 5.127 2.448 0.690
C6 0.705 -2.056 -0.732 -0.025 -0.072 -0.023 -1.629 7.730 15.963 0.441
O7 0.842 -2.286 -1.744 -0.246 0.098 0.038 3.488 -6.740 -22.177 1.181
O8 0.277 -2.784 0.175 -0.105 -0.011 -0.127 -2.060 -3.802 5.846 0.242
C9 2.146 0.044 -0.459 0.048 0.039 -0.167 -1.012 1.065 9.752 0.818
F10 2.195 1.422 -0.072 0.080 0.072 0.015 -0.967 -2.056 -1.825 0.126
F11 2.754 -0.489 0.811 0.037 0.067 0.036 -0.059 0.251 -2.083 0.030
H12 -0.136 2.281 -0.179 -0.025 0.020 -0.132 1.657 0.008 0.443 0.050
H13 -1.589 3.175 -0.681 0.011 0.028 -0.006 -1.236 3.100 -1.637 -0.042
H14 -2.953 1.161 -0.163 0.054 -0.095 0.005 -5.377 0.325 -1.125 0.163
H15 -2.052 -0.998 0.227 -0.196 -0.078 0.144 1.290 2.477 0.748 0.169
H16 -1.955 -0.134 1.581 0.011 0.045 -0.074 -4.237 -0.502 9.304 0.379
H17 0.337 0.467 1.455 -0.010 -0.042 0.074 -0.524 -2.742 -1.175 -0.017
H18 0.276 0.002 -1.066 0.060 -0.010 0.180 -0.647 -0.672 -1.001 0.106
H19 0.114 -2.306 1.069 -0.062 -0.145 0.031 0.538 -0.219 -2.111 0.034
H20 2.813 -0.146 -1.152 0.147 0.076 0.039 2.813 -0.748 -3.835 -0.104

Sum of the work: 6.065 eV. Energy above the relaxed shape: 6.148 eV

CN(/C=C/c1ccco1)CCCl

atom x y z dx dy dz Fx Fy Fz work
C1 -0.711 2.222 0.928 0.036 -0.013 -0.067 -2.386 2.428 3.962 0.191
N2 0.102 1.164 1.368 -0.056 0.018 0.088 2.862 -0.817 -4.138 0.270
C3 0.535 0.256 0.335 0.115 0.011 0.064 -7.899 10.651 -4.778 0.549
C4 0.008 0.436 -1.000 -0.011 0.093 0.012 5.043 -5.781 2.843 0.279
C5 0.418 -0.573 -2.059 0.004 0.032 -0.034 -1.605 2.911 -0.597 -0.054
C6 0.092 -0.658 -3.453 -0.051 0.024 -0.094 4.426 -4.512 5.154 0.409
C7 0.794 -1.816 -3.910 -0.011 0.041 -0.068 1.415 -1.614 3.928 0.174
C8 1.452 -2.393 -2.669 0.026 0.011 0.102 -2.696 3.368 -4.873 0.265
O9 1.258 -1.504 -1.649 0.058 0.152 0.004 0.353 -2.007 -0.328 0.143
C10 0.274 0.789 2.687 0.104 0.154 0.053 -1.071 -7.428 -0.886 0.651
C11 -0.999 -0.249 2.982 0.081 -0.083 0.017 -0.064 5.550 0.269 0.231
Cl12 -0.936 -0.741 4.572 0.052 0.033 -0.068 0.214 -1.309 2.999 0.118
H13 -0.828 2.873 1.978 -0.014 -0.004 0.107 0.182 -0.979 -2.922 0.156
H14 -0.380 2.884 0.101 -0.021 0.061 -0.063 0.239 -0.712 0.596 0.043
H15 -1.774 1.884 0.760 -0.021 -0.009 0.034 0.860 0.264 -0.349 0.016
H16 0.937 -0.511 0.603 -0.103 0.079 0.031 5.024 -8.511 2.956 0.549
H17 -0.570 1.187 -1.261 0.042 0.034 0.086 -2.569 3.386 -1.163 0.046
H18 -0.434 0.026 -3.881 0.018 0.012 0.042 -3.173 3.726 -2.881 0.067
H19 0.850 -2.312 -4.878 0.031 -0.074 -0.031 -0.158 0.345 0.327 0.020
H20 2.100 -3.212 -2.669 0.063 0.064 -0.034 0.896 -0.774 0.830 0.011
H21 0.306 1.447 3.466 0.042 -0.023 0.138 0.113 2.256 1.545 -0.083
H22 1.119 -0.021 2.784 0.072 -0.021 0.023 -0.922 2.069 -0.198 0.057
H23 -1.920 0.373 2.907 0.057 -0.069 0.011 0.543 -0.292 -0.233 -0.024
H24 -1.132 -1.031 2.349 0.045 -0.004 0.039 0.373 -2.218 -2.059 0.027

Sum of the work: 4.112 eV. Energy above the relaxed shape: 4.166 eV

C[S@](=O)C[C@@H](O)[C@@H](O)S

atom x y z dx dy dz Fx Fy Fz work
C1 -0.224 2.393 -0.037 -0.009 -0.014 -0.018 0.393 1.753 1.843 0.031
S2 1.017 1.440 0.965 0.008 -0.087 0.015 -1.388 1.849 0.328 0.084
O3 2.092 1.084 0.039 0.012 -0.007 0.037 1.342 -0.609 -1.106 0.010
C4 0.134 -0.029 1.383 0.070 -0.087 -0.030 -2.988 2.128 1.834 0.225
C5 -0.567 -0.847 0.329 0.005 -0.033 -0.007 -0.051 0.758 -0.521 0.011
O6 -1.796 -0.215 -0.025 -0.025 -0.023 0.056 0.173 -0.530 -0.512 0.010
C7 0.331 -1.133 -0.881 -0.014 -0.035 -0.023 -1.164 -1.014 1.553 -0.008
O8 1.537 -1.547 -0.421 -0.057 0.017 0.022 2.793 0.288 0.809 0.068
S9 -0.459 -2.352 -1.950 -0.008 -0.071 0.027 0.024 3.078 -3.079 0.151
H10 -1.152 2.583 0.606 -0.068 -0.015 -0.001 1.448 -0.064 -0.855 0.048
H11 -0.519 1.883 -0.907 -0.017 0.059 -0.019 -0.239 -0.877 -1.029 0.014
H12 0.333 3.358 -0.342 0.076 0.016 -0.030 -0.988 -1.488 0.743 0.061
H13 -0.689 0.397 2.165 0.019 0.000 0.061 1.600 -0.959 -1.817 0.040
H14 0.812 -0.531 2.030 0.021 0.000 0.058 0.595 -0.909 0.128 -0.010
H15 -0.724 -1.768 0.815 0.063 0.009 -0.003 -0.549 -1.458 0.464 0.025
H16 -2.153 -0.717 -0.790 -0.016 0.033 -0.013 0.345 0.357 0.708 0.001
H17 0.432 -0.266 -1.430 -0.006 -0.075 0.029 -0.033 1.905 -1.593 0.094
H18 2.109 -0.729 -0.202 -0.009 0.029 0.090 -1.304 -1.311 -0.664 0.043
H19 -0.491 -3.291 -1.162 -0.019 -0.004 -0.069 -0.010 -2.896 2.766 0.090

Sum of the work: 0.988 eV. Energy above the relaxed shape: 0.992 eV

CP(C)/C=C\C=C\CO

atom x y z dx dy dz Fx Fy Fz work
C1 2.080 0.311 -2.535 -0.008 -0.005 0.031 -0.314 0.548 -1.256 0.020
P2 1.390 0.912 -1.005 0.059 0.002 -0.006 -1.702 0.743 0.206 0.050
C3 2.854 1.512 -0.170 -0.006 0.008 -0.003 0.312 -0.012 0.866 0.002
C4 1.199 -0.632 -0.165 0.019 0.059 -0.013 0.044 -3.099 1.315 0.100
C5 0.070 -1.157 0.433 0.008 -0.006 -0.005 2.007 0.454 -0.692 -0.008
C6 -1.167 -0.491 0.510 0.046 -0.035 0.009 -1.972 1.913 -0.620 0.082
C7 -2.286 -0.974 1.074 0.006 0.000 -0.030 -0.300 -0.419 0.492 0.008
C8 -3.629 -0.263 1.198 -0.024 0.006 0.008 1.718 -0.902 0.647 0.021
O9 -4.001 -0.076 2.551 0.010 -0.009 0.012 0.249 0.197 0.297 -0.002
H10 1.352 -0.181 -3.184 0.018 0.008 -0.015 -0.147 0.132 0.276 0.003
H11 2.426 1.194 -3.074 -0.033 0.023 0.057 0.166 -0.080 -0.137 0.008
H12 2.883 -0.363 -2.398 -0.031 0.009 -0.017 1.057 -0.710 0.208 0.021
H13 3.239 2.370 -0.675 0.016 -0.026 0.003 0.182 0.747 -0.297 0.009
H14 2.633 1.773 0.874 0.001 0.000 0.011 -0.061 0.019 -0.357 0.002
H15 3.634 0.776 -0.158 -0.011 0.029 0.014 0.524 -0.548 0.032 0.011
H16 2.090 -1.357 -0.132 0.022 -0.038 -0.009 -1.054 1.197 -0.117 0.034
H17 0.094 -2.128 0.902 0.003 -0.002 -0.015 0.282 -0.249 -0.003 -0.001
H18 -1.258 0.493 0.011 0.018 -0.025 -0.020 0.272 -0.494 0.332 -0.005
H19 -2.222 -1.953 1.544 0.010 -0.008 -0.041 -0.150 -0.011 0.061 0.002
H20 -4.395 -0.852 0.768 0.001 0.018 0.025 -0.800 -0.586 -0.474 0.012
H21 -3.556 0.655 0.690 -0.002 -0.025 0.043 -0.072 1.325 -0.750 0.033
H22 -3.301 0.446 2.960 0.010 0.029 -0.022 -0.243 -0.165 -0.027 0.003

Sum of the work: 0.402 eV. Energy above the relaxed shape: 0.396 eV